# Enthalpies of homolysis, computed (gas phase, 298.15 K, from a machine-learned potential, ±0.02 eV)

## ethylbenzene (CCc1ccccc1)

{"bond": "C-C", "radicals_formed": "methyl radical ([CH3]) + benzyl radical ([CH2]c1ccccc1)", "enthalpy_of_homolysis_ev": 3.360}
{"bond": "C-C", "radicals_formed": "ethyl radical ([CH2]C) + phenyl radical ([c]1ccccc1)", "enthalpy_of_homolysis_ev": 4.425}
{"bond": "C-H", "radicals_formed": "[CH2]Cc1ccccc1 + hydrogen atom ([H])", "enthalpy_of_homolysis_ev": 4.413}
{"bond": "C-H", "radicals_formed": "C[CH]c1ccccc1 + hydrogen atom ([H])", "enthalpy_of_homolysis_ev": 3.792}
{"bond": "C-H", "radicals_formed": "CCc1[c]cccc1 + hydrogen atom ([H])", "enthalpy_of_homolysis_ev": 4.877}
{"bond": "C-H", "radicals_formed": "CCc1c[c]ccc1 + hydrogen atom ([H])", "enthalpy_of_homolysis_ev": 4.876}
{"bond": "C-H", "radicals_formed": "CCc1cc[c]cc1 + hydrogen atom ([H])", "enthalpy_of_homolysis_ev": 4.895}

## 2-ethylfuran (CCc1ccco1)

{"bond": "C-C", "radicals_formed": "methyl radical ([CH3]) + [CH2]c1ccco1", "enthalpy_of_homolysis_ev": 3.236}
{"bond": "C-C", "radicals_formed": "ethyl radical ([CH2]C) + [c]1ccco1", "enthalpy_of_homolysis_ev": 4.841}
{"bond": "C-H", "radicals_formed": "[CH2]Cc1ccco1 + hydrogen atom ([H])", "enthalpy_of_homolysis_ev": 4.432}
{"bond": "C-H", "radicals_formed": "C[CH]c1ccco1 + hydrogen atom ([H])", "enthalpy_of_homolysis_ev": 3.676}
{"bond": "C-H", "radicals_formed": "CCc1[c]cco1 + hydrogen atom ([H])", "enthalpy_of_homolysis_ev": 5.196}
{"bond": "C-H", "radicals_formed": "CCc1c[c]co1 + hydrogen atom ([H])", "enthalpy_of_homolysis_ev": 5.190}
{"bond": "C-H", "radicals_formed": "CCc1cc[c]o1 + hydrogen atom ([H])", "enthalpy_of_homolysis_ev": 5.186}

## CCc1ccncc1

{"bond": "C-C", "radicals_formed": "methyl radical ([CH3]) + [CH2]c1ccncc1", "enthalpy_of_homolysis_ev": 3.408}
{"bond": "C-C", "radicals_formed": "ethyl radical ([CH2]C) + [c]1ccncc1", "enthalpy_of_homolysis_ev": 4.431}
{"bond": "C-H", "radicals_formed": "[CH2]Cc1ccncc1 + hydrogen atom ([H])", "enthalpy_of_homolysis_ev": 4.420}
{"bond": "C-H", "radicals_formed": "C[CH]c1ccncc1 + hydrogen atom ([H])", "enthalpy_of_homolysis_ev": 3.821}
{"bond": "C-H", "radicals_formed": "CCc1[c]cncc1 + hydrogen atom ([H])", "enthalpy_of_homolysis_ev": 4.901}
{"bond": "C-H", "radicals_formed": "CCc1c[c]ncc1 + hydrogen atom ([H])", "enthalpy_of_homolysis_ev": 4.648}